**Computed conformers (gas phase, atoms numbered as in the SMILES, hydrogens last, machine-learned potential, ±0.4 kJ/mol)**

**CC(C)(C)COC(=N)CC(F)F**

conformer	shape	relative energy (kJ/mol)
1	C1-C2-C5-O6 62°; C2-C5-O6-C7 179°; C5-O6-C7-N8 2°; O6-C7-C9-C10 59°; C7-C9-C10-F11 -179°	0.0
2	C1-C2-C5-O6 -179°; C2-C5-O6-C7 -109°; C5-O6-C7-N8 -2°; O6-C7-C9-C10 -58°; C7-C9-C10-F11 -62°	3.1
3	C1-C2-C5-O6 -178°; C2-C5-O6-C7 -108°; C5-O6-C7-N8 1°; O6-C7-C9-C10 61°; C7-C9-C10-F11 65°	4.6
4	C1-C2-C5-O6 62°; C2-C5-O6-C7 -175°; C5-O6-C7-N8 -2°; O6-C7-C9-C10 -92°; C7-C9-C10-F11 -178°	5.6
5	C1-C2-C5-O6 61°; C2-C5-O6-C7 179°; C5-O6-C7-N8 0°; O6-C7-C9-C10 -118°; C7-C9-C10-F11 54°	7.5

**O=C(Nc1ccccc1)N1CC[C@H]2[C@H](SCF)S[C@H]2C1**

conformer	shape	relative energy (kJ/mol)
1	O1-C2-N3-C4 -2°; C2-N3-C4-C5 3°; O1-C2-N10-C11 178°; C13-C14-S15-C16 -61°; C14-S15-C16-F17 74°	0.0
2	O1-C2-N3-C4 2°; C2-N3-C4-C5 -19°; O1-C2-N10-C11 166°; C13-C14-S15-C16 -60°; C14-S15-C16-F17 76°	0.0
3	O1-C2-N3-C4 -4°; C2-N3-C4-C5 -170°; O1-C2-N10-C11 -179°; C13-C14-S15-C16 -165°; C14-S15-C16-F17 -70°	5.7
4	O1-C2-N3-C4 2°; C2-N3-C4-C5 170°; O1-C2-N10-C11 172°; C13-C14-S15-C16 85°; C14-S15-C16-F17 -69°	6.3
5	O1-C2-N3-C4 1°; C2-N3-C4-C5 -20°; O1-C2-N10-C11 178°; C13-C14-S15-C16 73°; C14-S15-C16-F17 70°	7.2

**O=C(Nc1ccccc1)N1CC[C@H]2[C@H](SCF)S[C@@H]2C1**

conformer	shape	relative energy (kJ/mol)
1	O1-C2-N3-C4 1°; C2-N3-C4-C5 -23°; O1-C2-N10-C11 1°; C13-C14-S15-C16 -52°; C14-S15-C16-F17 81°	0.0
2	O1-C2-N3-C4 -2°; C2-N3-C4-C5 -18°; O1-C2-N10-C11 0°; C13-C14-S15-C16 -68°; C14-S15-C16-F17 -88°	10.4
3	O1-C2-N3-C4 -136°; C2-N3-C4-C5 6°; O1-C2-N10-C11 -145°; C13-C14-S15-C16 177°; C14-S15-C16-F17 -71°	11.1
4	O1-C2-N3-C4 -1°; C2-N3-C4-C5 23°; O1-C2-N10-C11 -148°; C13-C14-S15-C16 -69°; C14-S15-C16-F17 -87°	11.5
5	O1-C2-N3-C4 -1°; C2-N3-C4-C5 -22°; O1-C2-N10-C11 148°; C13-C14-S15-C16 175°; C14-S15-C16-F17 -71°	13.4